# Calculated enthalpies of homolysis (gas phase, 298.15 K, machine-learned potential, ±2 kJ/mol)

## ClCc1cccc2ccccc12

bond: radicals formed; enthalpy of homolysis (kJ/mol)
C-Cl: [Cl] + [CH2]c1cccc2ccccc12; 295
C-H: Cl[CH]c1cccc2ccccc12 + [H]; 360
C-C: [CH2]Cl + [c]1cccc2ccccc12; 422
C-H: ClCc1cccc2ccc[c]c12 + [H]; 471
C-H: ClCc1cccc2cc[c]cc12 + [H]; 472
C-H: ClCc1cccc2c[c]ccc12 + [H]; 472
C-H: ClCc1[c]ccc2ccccc12 + [H]; 473
C-H: ClCc1c[c]cc2ccccc12 + [H]; 473
C-H: ClCc1cccc2[c]cccc12 + [H]; 473
C-H: ClCc1cc[c]c2ccccc12 + [H]; 474

## FC(F)(F)Oc1cccc2ccccc12

C-O: F[C](F)F + [O]c1cccc2ccccc12; 316
C-O: [O]C(F)(F)F + [c]1cccc2ccccc12; 463
C-H: FC(F)(F)Oc1cccc2c[c]ccc12 + [H]; 473
C-H: FC(F)(F)Oc1cccc2cc[c]cc12 + [H]; 473
C-H: FC(F)(F)Oc1c[c]cc2ccccc12 + [H]; 474
C-H: FC(F)(F)Oc1cccc2[c]cccc12 + [H]; 474
C-H: FC(F)(F)Oc1cc[c]c2ccccc12 + [H]; 476
C-H: FC(F)(F)Oc1cccc2ccc[c]c12 + [H]; 477
C-H: FC(F)(F)Oc1[c]ccc2ccccc12 + [H]; 479
C-F: [F] + F[C](F)Oc1cccc2ccccc12; 532